Bond lengths and angles (calculated, gas phase, atoms numbered as in the SMILES, hydrogens last)

N[C@@]1(Cc2nnc[nH]2)C[C@@H]2CCCN[C@@H]2C[C@H]1CS(N)(=O)=O:

bond	length (Å)
N1-C2	1.459
C2-C3	1.543
C3-C4	1.489
C4:N5	1.312
N5:N6	1.383
N6:C7	1.306
C7:N8	1.360
C2-C9	1.538
C9-C10	1.523
C10-C11	1.530
C11-C12	1.527
C12-C13	1.520
C13-N14	1.459
N14-C15	1.460
C15-C16	1.517
C16-C17	1.533
C17-C18	1.539
C18-S19	1.768
S19-N20	1.641
S19=O21	1.437
S19=O22	1.429
C17-C2	1.552
N8:C4	1.362
C15-C10	1.529

angle	value (degrees)
N1-C2-C3	107.8
N1-C2-C9	109.3
N1-C2-C17	114.5
C3-C2-C9	104.8
C3-C2-C17	112.5
C9-C2-C17	107.5
C2-C3-C4	117.0
C3-C4-N5	126.0
C3-C4-N8	124.3
N5-C4-N8	109.7
C4-N5-N6	107.7
N5-N6-C7	106.8
N6-C7-N8	110.7
C7-N8-C4	105.0

N[C@@]1(Cc2nnc[nH]2)C[C@@H]2CCCN[C@H]2C[C@@H]1CS(N)(=O)=O:

bond	length (Å)
N1-C2	1.464
C2-C3	1.550
C3-C4	1.488
C4:N5	1.313
N5:N6	1.381
N6:C7	1.306
C7:N8	1.359
C2-C9	1.531
C9-C10	1.524
C10-C11	1.524
C11-C12	1.525
C12-C13	1.527
C13-N14	1.461
N14-C15	1.458
C15-C16	1.522
C16-C17	1.535
C17-C18	1.542
C18-S19	1.767
S19-N20	1.640
S19=O21	1.440
S19=O22	1.426
C17-C2	1.550
N8:C4	1.362
C15-C10	1.530

angle	value (degrees)
N1-C2-C3	110.7
N1-C2-C9	107.8
N1-C2-C17	106.6
C3-C2-C9	108.8
C3-C2-C17	113.5
C9-C2-C17	109.2
C2-C3-C4	114.4
C3-C4-N5	124.0
C3-C4-N8	126.1
N5-C4-N8	109.9
C4-N5-N6	107.7
N5-N6-C7	106.8
N6-C7-N8	110.9
C7-N8-C4	104.8